Star of single atoms of S and Zn, Zn10S11, computed

Start (Å):
S (0.02, 7.42, 0.10); Zn (-0.57, 5.41, 0.06); S (-1.40, 3.41, 0.04); Zn (-2.01, 1.37, -0.11); S (-2.66, -0.73, 0.10); Zn (-3.23, -2.77, 0.05); S (-4.01, -4.85, -0.05); Zn (-2.03, -4.24, 0.05); S (-0.17, -2.97, 0.11); Zn (1.56, -1.78, -0.03); S (3.45, -0.38, -0.05); Zn (5.13, 0.81, 0.11); S (6.85, 2.06, -0.01); Zn (3.22, 2.36, 0.07); S (1.07, 2.27, -0.03); Zn (-3.22, 2.27, 0.10); S (-5.38, 2.38, -0.01); Zn (-4.91, 0.78, 0.08); S (1.86, -4.26, -0.00); Zn (3.69, -5.51, 0.00); S (3.31, -2.76, -0.00)

Relaxed: Zn9S11 and Zn
Energy released: 2822 kJ/mol, ±2%

Stick-man of single atoms of H, O and S, H8S4O7

Start (Å):
H (1.33, -0.05, -0.05); O (0.71, 1.15, -0.09); O (-0.75, 1.14, 0.12); H (-1.31, 0.02, -0.04); S (-0.66, -1.10, -0.07); O (0.69, -1.24, -0.06); S (-0.01, -2.65, -0.02); O (-0.08, -3.93, -0.05); H (0.01, -5.31, 0.14); H (-3.09, -2.52, 0.00); O (-1.77, -2.59, -0.12); H (1.80, -2.45, 0.01); H (3.05, -2.40, 0.02); H (-2.21, -8.80, -0.03); S (-1.44, -7.85, -0.06); H (-0.94, -6.74, 0.10); O (0.94, -6.73, -0.09); O (1.61, -7.71, -0.04); S (2.23, -8.84, -0.14)

Relaxed: H2S2O3, H2S2O2, H2O2 and H2
Energy released: 3599 kJ/mol, ±2%

Relaxed positions (Å):
H 0.69 0.31 1.13
O 0.04 0.98 1.43
O -0.86 0.97 0.31
H -0.59 1.78 -0.15
S 0.39 -2.01 -0.01
O 1.49 -1.04 0.38
S 0.23 -3.39 1.48
O 0.84 -4.83 1.19
H 0.63 -5.10 0.27
H -1.83 -3.02 1.08
O -1.32 -3.84 1.17
H 3.38 -2.66 0.47
H 3.66 -3.34 0.56
H -2.50 -9.18 -1.64
S -2.41 -8.09 -2.41
H -1.13 -5.52 -1.02
O -0.19 -5.62 -1.26
O -0.04 -7.10 -1.04
S -0.39 -7.91 -2.42